## Acidities of O=C(O)CCCC(=O)O, computed (gas phase, 298.15 K, from a machine-learned potential, ±2 kJ/mol)

| ion formed | atom | deprotonation enthalpy (kJ/mol) |
| --- | --- | --- |
| O=C([O-])CCCC(=O)O | O | 1357 |
| O=C(O)[CH-]CCC(=O)O | C | 1501 |